Calculated heats of reaction (gas phase, 298.15 K, from a machine-learned potential, ±0.04 eV)

reaction: type, heat of reaction (eV), Gibbs energy of reaction (eV)
- FC(F)(F)c1ccc(C=CC2CC2)cc1 + O[N+](=O)[O-] = O=[N+]([O-])c1cc(C=CC2CC2)ccc1C(F)(F)F + O: nitration of the aromatic ring with nitric acid, -0.974, -0.877
- FC(F)(F)c1ccc(C=CC2CC2)cc1 + Cl = FC(F)(F)c1ccc(CC(Cl)C2CC2)cc1: addition of hydrogen chloride to the C=C bond, -0.606, -0.116
- FC(F)(F)c1ccc(C=CC2CC2)cc1 + Br = FC(F)(F)c1ccc(C(Br)CC2CC2)cc1: addition of hydrogen bromide to the C=C bond, -0.627, -0.143
- FC(F)(F)c1ccc(C=CC2CC2)cc1 + ClCl = FC(F)(F)c1ccc(C=CC2CC2)c(Cl)c1 + Cl: chlorination of the aromatic ring, -1.226, -1.192
- FC(F)(F)c1ccc(C=CC2CC2)cc1 + BrBr = FC(F)(F)c1ccc(C(Br)C(Br)C2CC2)cc1: addition of bromine to the C=C bond, -1.117, -0.578
- FC(F)(F)c1ccc(C=CC2CC2)cc1 + [H][H] = CC(C)C=Cc1ccc(C(F)(F)F)cc1: opening of the three-membered ring with hydrogen, -1.636, -1.295
- FC(F)(F)c1ccc(C=CC2CC2)cc1 + C=CC=C = FC(F)(F)c1ccc(C2CC=CCC2C2CC2)cc1: Diels-Alder reaction with 1,3-butadiene, -1.634, -0.966
- FC(F)(F)c1ccc(C=CC2CC2)cc1 + C = Cc1ccc(C=CC2CC2)cc1 + FC(F)F: exchange of groups with methane, 0.250, 0.136
- Oc1ccc2ccc(S)cc2n1 + ClCl = Oc1cc(Cl)c2ccc(S)cc2n1 + Cl: chlorination of the aromatic ring, -1.258, -1.234
- Oc1ccc2ccc(S)cc2n1 + ClCl = Oc1ccc2ccc(S)c(Cl)c2n1 + Cl: chlorination of the aromatic ring, -1.214, -1.181
- Oc1ccc2ccc(S)cc2n1 + O[N+](=O)[O-] = O=[N+]([O-])c1c(S)ccc2ccc(O)nc12 + O: nitration of the aromatic ring with nitric acid, -1.051, -0.987
- Oc1ccc2ccc(S)cc2n1 + O[N+](=O)[O-] = O=[N+]([O-])c1cc2ccc(S)cc2nc1O + O: nitration of the aromatic ring with nitric acid, -1.143, -1.063